# Calculated bonds broken and formed (gas phase, 298.15 K, bond dissociation enthalpies in kJ/mol, ±2 kJ/mol)

C=CC(N=C=O)C(N)=O + hydrogen bromide, Br → C=CBr + NC(=O)CN=C=O; broken C-C in C=CC(N=C=O)C(N)=O 362, Br-H in hydrogen bromide, Br 365; formed C-Br in C=CBr 334, C-H in NC(=O)CN=C=O 359; ΔH 727 - 693 = 34 kJ/mol